Deprotonation enthalpies (computed, gas phase, 298.15 K, ±2 kJ/mol):

**C=CCC(=NO)C(C)=O**

ion formed: atom, deprotonation enthalpy (kJ/mol)
C=CCC(=NO)C([CH2-])=O: C, 1510.0

**C=CCC(=NO)C1CC1**

C=CCC(=N[O-])C1CC1: O, 1509.7

**C=CCC(=NO)N(C)C**

C=CCC(=N[O-])N(C)C: O, 1524.1

**C=CCC(=NO)OC(C)=O**

C=CCC(=N[O-])OC(C)=O: O, 1478.8
C=CCC(=NO)OC([CH2-])=O: C, 1499.6

**C=CCC(=NO)Oc1ccccc1**

C=CCC(=N[O-])Oc1ccccc1: O, 1485.5

**C=CCC(=NO)S(C)(=O)=O**

C=CCC(=N[O-])S(C)(=O)=O: O, 1412.8
C=CCC(=NO)S([CH2-])(=O)=O: C, 1508.1

**C=CCC(=NO)SC**

C=CCC(=N[O-])SC: O, 1489.8

**C=CCC(=NO)c1ccc(C)cc1**

C=CCC(=N[O-])c1ccc(C)cc1: O, 1471.7